# Geometry and vibrations, computed (gas phase, Å, at the energy minimum)

## CCCS(=O)(=O)NC[N+](=O)[O-], C4H10N2O4S

Harmonic vibrations (cm^-1): 28, 49, 65, 105, 127, 155, 234, 259, 260, 314, 324, 356, 394, 402, 511, 558, 576, 599, 690, 740, 768, 846, 876, 891, 930, 1055, 1064, 1091, 1128, 1187, 1210, 1252, 1283, 1290, 1334, 1356, 1386, 1405, 1408, 1421, 1451, 1464, 1485, 1502, 1510, 1515, 1628, 3041, 3056, 3066, 3100, 3113, 3119, 3127, 3132, 3183, 3631
Zero-point energy: 431 kJ/mol
Entropy at 298.15 K (vibrations below 60 cm^-1 counted as 60): 458.6 J/(mol K)
Rotational constants (GHz): 1.175, 0.791, 0.543

21
CCCS(=O)(=O)NC[N+](=O)[O-] C4H10N2O4S
H -0.97 -1.91 0.85
S -1.71 0.11 0.07
H 1.03 -3.36 0.01
O 1.40 3.12 1.58
N -0.98 1.48 -0.47
C -0.49 2.47 0.40
C 1.45 -2.47 -0.46
O -2.47 -0.37 -1.04
H 0.80 -0.60 -1.29
N 0.97 2.28 0.81
H -0.51 3.45 -0.06
H 2.16 -2.02 0.23
O -2.32 0.46 1.31
H -0.69 1.46 -1.43
C 0.35 -1.49 -0.83
H 1.99 -2.79 -1.35
H -1.05 2.48 1.33
H 0.21 -0.63 1.16
C -0.44 -1.07 0.40
O 1.60 1.34 0.35
H -0.34 -1.92 -1.56

## CCNS(=O)(=O)CC#N, C4H8N2O2S

Harmonic vibrations (cm^-1): 38, 64, 103, 126, 174, 260, 280, 312, 356, 365, 430, 453, 514, 569, 610, 752, 816, 876, 895, 963, 977, 1099, 1146, 1169, 1178, 1206, 1270, 1311, 1391, 1413, 1426, 1447, 1470, 1504, 1508, 1526, 2301, 3018, 3050, 3085, 3114, 3132, 3144, 3147, 3565
Zero-point energy: 344 kJ/mol
Entropy at 298.15 K (vibrations below 60 cm^-1 counted as 60): 416.0 J/(mol K)
Rotational constants (GHz): 1.682, 1.220, 0.868

17
CCNS(=O)(=O)CC#N C4H8N2O2S
H -0.66 -1.30 -1.75
S -1.58 0.30 -0.26
H -2.38 -1.58 -1.43
H 0.91 1.18 -1.04
O -1.60 1.17 -1.39
C 1.07 0.63 -0.12
H 1.76 2.33 1.00
N -0.72 -3.05 0.87
H -0.23 0.10 1.46
C 2.08 1.32 0.76
H 1.42 -0.38 -0.38
C -1.42 -1.35 -0.98
C -1.05 -2.33 0.04
O -2.64 0.24 0.68
H 3.05 1.37 0.26
N -0.22 0.57 0.57
H 2.23 0.78 1.70

## CCNS(=O)(=O)CC(C)(C)C, C7H17NO2S

Harmonic vibrations (cm^-1): 32, 43, 89, 115, 173, 196, 232, 238, 264, 268, 291, 296, 305, 353, 377, 386, 413, 443, 456, 500, 562, 598, 752, 767, 802, 872, 881, 944, 947, 956, 962, 971, 1055, 1062, 1100, 1136, 1158, 1169, 1180, 1229, 1287, 1309, 1314, 1326, 1379, 1386, 1403, 1411, 1420, 1434, 1448, 1454, 1485, 1491, 1495, 1498, 1501, 1512, 1516, 1516, 1526, 3024, 3030, 3036, 3042, 3049, 3061, 3098, 3102, 3104, 3107, 3110, 3112, 3119, 3126, 3145, 3146, 3577
Zero-point energy: 644 kJ/mol
Entropy at 298.15 K (vibrations below 60 cm^-1 counted as 60): 474.9 J/(mol K)
Rotational constants (GHz): 1.851, 0.569, 0.538

28
CCNS(=O)(=O)CC(C)(C)C C7H17NO2S
H -2.72 -1.96 3.26
H -3.03 -1.80 1.53
C 0.37 0.07 -2.37
C 0.84 0.30 0.10
O -1.01 1.65 1.38
H -0.87 -0.17 2.97
H -0.66 -2.40 1.04
C 0.39 2.35 -1.33
C 0.99 0.94 -1.29
H -2.63 -3.39 2.22
O -1.71 -0.24 -0.08
H 2.97 0.05 -1.48
N -0.58 -0.64 2.13
H -0.34 -2.60 2.75
H 0.56 0.52 -3.35
C -2.43 -2.32 2.27
H 2.69 1.45 -2.53
H 0.80 -0.93 -2.37
H -0.69 2.33 -1.22
H 1.48 0.78 0.83
H 2.98 1.69 -0.80
H 1.11 -0.76 0.05
C -0.95 -2.06 2.03
H 0.63 2.81 -2.29
H 0.79 2.98 -0.53
H -0.71 -0.02 -2.24
C 2.50 1.04 -1.54
S -0.78 0.34 0.84